Computed electron affinities of radicals (isolated molecules, 298.15 K, ±0.03 eV)

radical: anion, electron affinity (eV)
- O=C([N]c1cccc2nccnc12)c1ccccc1: O=C([N-]c1cccc2nccnc12)c1ccccc1, 3.025
- O=C([N]c1cccc2nncnc12)C1CC2NCCC21: O=C([N-]c1cccc2nncnc12)C1CC2NCCC21, 3.205
- O=C(Nc1cccc2nncnc12)[C]1CC2NCCC12: O=C(Nc1cccc2nncnc12)[C-]1CC2NCCC12, 2.062
- O=C([N]c1ccccc1)C(=O)C1(Sc2cnns2)CC1: O=C([N-]c1ccccc1)C(=O)C1(Sc2cnns2)CC1, 3.414
- O=C([N]c1ccccc1)NC1CCCCC1C(=O)O: O=C([N-]c1ccccc1)NC1CCCCC1C(=O)O, 2.797
- O=C([N]C1CCCCC1C(=O)O)Nc1ccccc1: O=C([N-]C1CCCCC1C(=O)O)Nc1ccccc1, 3.367
- O=C(Nc1ccccc1)NC1CCCC[C]1C(=O)O: O=C(Nc1ccccc1)NC1CCCC[C-]1C(=O)O, 2.341
- [O]C(=O)C1CCCCC1NC(=O)Nc1ccccc1: O=C(Nc1ccccc1)NC1CCCCC1C(=O)[O-], 4.165
- O=C([N]c1ccccc1)Nc1ccccc1NC(=O)n1cncn1: O=C([N-]c1ccccc1)Nc1ccccc1NC(=O)n1cncn1, 3.214
- O=C([N]c1ccccc1NC(=O)n1cncn1)Nc1ccccc1: O=C([N-]c1ccccc1NC(=O)n1cncn1)Nc1ccccc1, 3.238
- O=C(Nc1ccccc1)Nc1ccccc1[N]C(=O)n1cncn1: O=C(Nc1ccccc1)Nc1ccccc1[N-]C(=O)n1cncn1, 3.721
- O=C([N]c1ccccc1)Nc1cncc(CCCc2nnco2)c1: O=C([N-]c1ccccc1)Nc1cncc(CCCc2nnco2)c1, 3.027
- O=C([N]c1cncc(CCCc2nnco2)c1)Nc1ccccc1: O=C([N-]c1cncc(CCCc2nnco2)c1)Nc1ccccc1, 3.074
- O=C([N]c1ccccc1)Nc1ncc2c3c(ccc2n1)CSCC3: O=C([N-]c1ccccc1)Nc1ncc2c3c(ccc2n1)CSCC3, 2.900
- O=C([N]c1ncc2c3c(ccc2n1)CSCC3)Nc1ccccc1: O=C([N-]c1ncc2c3c(ccc2n1)CSCC3)Nc1ccccc1, 3.404